## Calculated conformers of O=C(O)/C=C(\Oc1ccccc1)C1CC1 (isolated molecules, atoms numbered as in the SMILES, hydrogens last, ±0.1 kcal/mol)

{"conformer": "1", "shape": "O1-C2-O3-H16 179°; O1-C2-C4-C5 174°; C4-C5-O6-C7 -136°; C5-O6-C7-C8 -129°; C4-C5-C13-C14 4°", "delta_e_kcal_per_mol": 0.00}
{"conformer": "2", "shape": "O1-C2-O3-H16 179°; O1-C2-C4-C5 176°; C4-C5-O6-C7 -134°; C5-O6-C7-C8 35°; C4-C5-C13-C14 -22°", "delta_e_kcal_per_mol": 0.10}
{"conformer": "3", "shape": "O1-C2-O3-H16 0°; O1-C2-C4-C5 -5°; C4-C5-O6-C7 149°; C5-O6-C7-C8 131°; C4-C5-C13-C14 -1°", "delta_e_kcal_per_mol": 0.85}
{"conformer": "4", "shape": "O1-C2-O3-H16 0°; O1-C2-C4-C5 -1°; C4-C5-O6-C7 -178°; C5-O6-C7-C8 86°; C4-C5-C13-C14 -24°", "delta_e_kcal_per_mol": 1.07}
{"conformer": "5", "shape": "O1-C2-O3-H16 -179°; O1-C2-C4-C5 -175°; C4-C5-O6-C7 129°; C5-O6-C7-C8 -30°; C4-C5-C13-C14 82°", "delta_e_kcal_per_mol": 1.19}